Calculated positions (Å) and forces (kJ/mol/Å, ±0.9), distorted molecules. Atoms in the order of the SMILES, hydrogens last

## C/N=C(\CF)C[C@@H]1CO1

Energy above the relaxed shape: 116.4 kJ/mol

atom x y z Fx Fy Fz
C1 2.136 1.409 -0.231 -232.8 99.7 410.6
N2 0.815 1.124 -0.653 -244.3 -252.4 -13.6
C3 0.381 -0.111 -0.517 -55.4 230.5 -266.5
C4 1.236 -1.174 -0.019 -49.5 -203.0 -65.6
F5 0.586 -2.461 -0.126 114.5 146.5 -18.2
C6 -1.039 -0.492 -1.022 76.5 343.5 174.6
C7 -1.942 -0.502 0.223 -227.8 -274.8 -574.8
C8 -1.967 0.501 1.160 -88.9 388.5 195.9
O9 -1.368 -0.734 1.410 99.1 -159.6 284.8
H10 2.241 2.450 -0.280 64.3 136.1 -36.7
H11 2.247 1.176 0.874 8.5 3.8 -96.3
H12 2.821 0.899 -0.735 300.2 -189.4 -216.8
H13 2.249 -1.167 -0.427 -29.2 -47.5 -37.2
H14 1.314 -0.987 0.990 40.6 7.3 248.0
H15 -1.059 -1.400 -1.511 10.7 -189.8 -82.1
H16 -1.369 0.314 -1.718 20.5 -54.8 52.6
H17 -2.903 -1.043 -0.024 89.6 40.3 62.8
H18 -1.231 1.273 1.036 6.0 49.5 8.7
H19 -2.904 0.827 1.683 97.6 -74.4 -30.3

## N#Cc1ccc(CC(=O)/N=C/c2ccco2)cc1

Energy above the relaxed shape: 350.0 kJ/mol

atom x y z Fx Fy Fz
N1 -4.742 -2.491 1.637 -1076.3 -132.9 325.6
C2 -3.718 -2.361 1.324 1316.8 159.1 -401.5
C3 -2.248 -2.225 0.933 -282.4 27.1 42.1
C4 -1.280 -2.346 1.909 -734.8 -174.6 463.2
C5 -0.057 -2.347 1.603 924.5 55.2 -128.5
C6 0.370 -2.050 0.268 291.0 -103.1 76.8
C7 1.961 -1.956 -0.164 -307.9 112.1 998.4
C8 2.343 -0.581 0.248 378.2 343.8 272.2
O9 3.267 -0.284 1.154 -441.6 -158.6 -404.9
N10 1.686 0.489 -0.522 137.3 -303.1 17.5
C11 1.381 1.529 0.109 -31.7 58.1 302.1
C12 0.742 2.579 -0.579 10.0 272.3 178.1
C13 0.550 2.876 -1.860 -210.0 265.1 143.0
C14 -0.140 4.151 -1.855 47.1 74.8 -366.8
C15 -0.148 4.621 -0.588 -22.8 -60.9 -238.2
O16 0.370 3.745 0.196 137.3 -351.0 197.4
C17 -0.569 -1.933 -0.695 219.7 86.1 -22.3
C18 -1.847 -1.962 -0.351 -488.7 -49.5 -101.4
H19 -1.683 -2.655 2.969 107.0 83.3 -194.9
H20 0.785 -2.510 2.355 -135.5 22.0 -89.5
H21 2.068 -2.096 -1.079 82.9 -133.5 -777.1
H22 2.527 -2.621 0.508 -18.0 0.6 -65.8
H23 1.499 1.632 1.250 -0.4 -11.0 -161.5
H24 0.736 2.256 -2.629 55.8 -172.0 -244.2
H25 -0.386 4.694 -2.841 13.9 -80.8 199.8
H26 -0.503 5.493 -0.168 -58.5 150.5 69.8
H27 -0.249 -1.648 -1.645 19.7 12.1 -154.7
H28 -2.637 -1.887 -1.134 67.4 8.6 65.2